Molecules in contact (computed, isolated molecules, best geometry found, against the relaxed molecules far apart, ±0.004 eV)

pair                                    binding energy (eV)  closest contact
FC1C=CC=C1 with ClC(Cl)Cl (chloroform)  0.215                F···H 2.39 Å